# Bond dissociation enthalpies (computed, gas phase, 298.15 K, ±0.02 eV)

## ON=CCNC1CCC1

bond	radicals formed	bond dissociation enthalpy (eV)
C-H	ON=[C]CNC1CCC1 + hydrogen atom, [H]	4.518
C-H	ON=CCNC1[CH]CC1 + hydrogen atom, [H]	4.388
C-H	ON=CCNC1C[CH]C1 + hydrogen atom, [H]	4.353
N-H	ON=CC[N]C1CCC1 + hydrogen atom, [H]	4.085
C-H	ON=CCN[C]1CCC1 + hydrogen atom, [H]	4.027
C-C	[CH]=NO + [CH2]NC1CCC1	3.863
C-N	[NH]CC=NO + [CH]1CCC1	3.720
O-H	[O]N=CCNC1CCC1 + hydrogen atom, [H]	3.644
C-H	ON=C[CH]NC1CCC1 + hydrogen atom, [H]	3.299
C-N	[CH2]C=NO + [NH]C1CCC1	2.942
N-O	hydroxyl radical, [OH] + [N]=CCNC1CCC1	2.678

## COCSCC(N)=O

bond	radicals formed	bond dissociation enthalpy (eV)
N-H	COCSCC([NH])=O + hydrogen atom, [H]	4.911
C-N	COCSC[C]=O + amino radical, [NH2]	4.324
C-H	[CH2]OCSCC(N)=O + hydrogen atom, [H]	4.225
C-H	CO[CH]SCC(N)=O + hydrogen atom, [H]	4.056
C-H	COCS[CH]C(N)=O + hydrogen atom, [H]	3.900
C-O	methyl radical, [CH3] + NC(=O)CSC[O]	3.573
C-C	[CH2]SCOC + N[C]=O	3.521
C-O	methoxy radical, C[O] + [CH2]SCC(N)=O	3.471
C-S	[CH2]OC + NC(=O)C[S]	3.135
C-S	COC[S] + [CH2]C(N)=O	3.105

## O=C(CO)C1CO1

bond	radicals formed	bond dissociation enthalpy (eV)
O-H	[O]CC(=O)C1CO1 + hydrogen atom, [H]	4.727
C-H	O=C(CO)C1[CH]O1 + hydrogen atom, [H]	4.525
C-H	O=C(CO)[C]1CO1 + hydrogen atom, [H]	4.258
C-C	O=[C]CO + [CH]1CO1	3.947
C-O	[CH2]C(=O)C1CO1 + hydroxyl radical, [OH]	3.854
C-C	O=[C]C1CO1 + [CH2]O	3.643
C-H	O=C([CH]O)C1CO1 + hydrogen atom, [H]	3.471

## FC(F)C1C=CCC1

bond	radicals formed	bond dissociation enthalpy (eV)
C-F	fluorine atom, [F] + F[CH]C1C=CCC1	5.287
C-H	FC(F)C1[C]=CCC1 + hydrogen atom, [H]	4.988
C-H	FC(F)C1C=[C]CC1 + hydrogen atom, [H]	4.949
C-H	F[C](F)C1C=CCC1 + hydrogen atom, [H]	4.412
C-H	FC(F)C1[CH]CC=C1 + hydrogen atom, [H]	4.221
C-H	FC(F)[C]1C=CCC1 + hydrogen atom, [H]	3.682
C-H	FC(F)C1C=C[CH]C1 + hydrogen atom, [H]	3.667
C-C	F[CH]F + [CH]1C=CCC1	3.493

## CNC1CCC(OC)C1

bond	radicals formed	bond dissociation enthalpy (eV)
C-H	CNC1[CH]C(OC)CC1 + hydrogen atom, [H]	4.306
C-H	CNC1C[CH]C(OC)C1 + hydrogen atom, [H]	4.220
C-H	CNC1[CH]CC(OC)C1 + hydrogen atom, [H]	4.186
C-H	[CH2]OC1CCC(NC)C1 + hydrogen atom, [H]	4.143
N-H	C[N]C1CCC(OC)C1 + hydrogen atom, [H]	4.099
C-H	CNC1CC[C](OC)C1 + hydrogen atom, [H]	4.085
C-H	[CH2]NC1CCC(OC)C1 + hydrogen atom, [H]	4.031
C-H	CN[C]1CCC(OC)C1 + hydrogen atom, [H]	3.921
C-O	CNC1C[CH]CC1 + methoxy radical, C[O]	3.653
C-O	CNC1CCC([O])C1 + methyl radical, [CH3]	3.588
C-N	methyl radical, [CH3] + COC1CCC([NH])C1	3.542
C-N	C[NH] + COC1C[CH]CC1	3.503

## CCCCC(C)O

bond	radicals formed	bond dissociation enthalpy (eV)
O-H	CCCCC(C)[O] + hydrogen atom, [H]	4.596
C-H	[CH2]C(O)CCCC + hydrogen atom, [H]	4.446
C-H	[CH2]CCCC(C)O + hydrogen atom, [H]	4.397
C-H	CCC[CH]C(C)O + hydrogen atom, [H]	4.314
C-H	C[CH]CCC(C)O + hydrogen atom, [H]	4.279
C-H	CC[CH]CC(C)O + hydrogen atom, [H]	4.251
C-O	C[CH]CCCC + hydroxyl radical, [OH]	4.140
C-H	CCCC[C](C)O + hydrogen atom, [H]	4.088
C-C	methyl radical, [CH3] + [CH2]CCC(C)O	3.889
C-C	[CH2]CC + [CH2]C(C)O	3.879
C-C	ethyl radical, [CH2]C + [CH2]CC(C)O	3.801
C-C	CCCC[CH]O + methyl radical, [CH3]	3.779
C-C	[CH2]CCC + C[CH]O	3.728

## N#CC(=O)C1CC1

bond	radicals formed	bond dissociation enthalpy (eV)
C-H	N#CC(=O)C1[CH]C1 + hydrogen atom, [H]	4.767
C-C	[C]#N + O=[C]C1CC1	4.608
C-H	N#CC(=O)[C]1CC1 + hydrogen atom, [H]	4.530
C-C	N#C[C]=O + [CH]1CC1	4.317

## CC#CC1(C)OCCO1

bond	radicals formed	bond dissociation enthalpy (eV)
C-C	methyl radical, [CH3] + [C]#CC1(C)OCCO1	5.449
C-C	[C]#CC + C[C]1OCCO1	5.066
C-H	[CH2]C1(C#CC)OCCO1 + hydrogen atom, [H]	4.553
C-H	CC#CC1(C)O[CH]CO1 + hydrogen atom, [H]	4.146
C-H	[CH2]C#CC1(C)OCCO1 + hydrogen atom, [H]	3.952
C-C	CC#C[C]1OCCO1 + methyl radical, [CH3]	3.513